Bonds broken and formed (calculated, isolated molecules, 298.15 K, bond dissociation enthalpies in kJ/mol, ±2 kJ/mol)

C=C(C)C(N)(O)Cc1ccc(C#N)cc1 + O -> C=C(O)C(N)(O)Cc1ccc(C#N)cc1 + C: ΔH 9 kJ/mol
  broken: C-C in C=C(C)C(N)(O)Cc1ccc(C#N)cc1 421, O-H in O 496
  formed: C-O in C=C(O)C(N)(O)Cc1ccc(C#N)cc1 470, C-H in C 438

C=C(C)CC(N)(O)C(=O)O + F -> CF + C=CCC(N)(O)C(=O)O: ΔH 72 kJ/mol
  broken: C-C in C=C(C)CC(N)(O)C(=O)O 414, F-H in F 570
  formed: C-F in CF 461, C-H in C=CCC(N)(O)C(=O)O 451

C=C(C)CC(N)O + Cl -> C=C(C)Cl + CC(N)O: ΔH 29 kJ/mol
  broken: C-C in C=C(C)CC(N)O 420, Cl-H in Cl 431
  formed: C-Cl in C=C(C)Cl 393, C-H in CC(N)O 429

C=CCC(N)O + S -> C=CCC(O)S + N: ΔH -1 kJ/mol
  broken: C-N in C=CCC(N)O 370, S-H in S 380
  formed: C-S in C=CCC(O)S 302, N-H in N 449